# Calculated geometry (gas phase, Å, at the energy minimum)

19
C9H7F3
C 1.12 -0.16 1.47
C -0.67 1.32 0.68
C -1.87 1.53 0.13
H 0.96 0.25 2.46
C -2.56 0.70 -0.90
C 2.30 -1.67 0.01
H 2.68 -1.48 2.12
C 0.57 -0.24 -0.87
F -2.34 -0.61 -0.76
H 1.72 -1.60 -2.05
H 0.00 0.12 -1.71
C 2.09 -1.14 1.28
H -0.39 2.02 1.46
F -3.88 0.89 -0.84
H 3.06 -2.42 -0.14
F -2.19 1.02 -2.16
C 0.33 0.28 0.41
C 1.54 -1.21 -1.06
H -2.46 2.38 0.45
SMILES: FC(F)(F)/C=C\c1ccccc1

18
C5H9BrN2O
H 0.78 1.36 0.83
H 1.07 -0.98 1.71
N -0.78 -0.06 -1.62
N -0.82 -0.17 2.32
Br -2.11 -0.09 -2.89
H -0.86 1.89 -0.83
O 0.84 -1.01 -2.95
C 0.50 -0.44 -1.95
C 0.12 -0.63 1.30
H -1.17 -0.94 2.86
C 1.37 0.02 -0.79
H -0.34 -1.47 0.77
H -0.36 0.46 2.97
H -1.77 0.67 0.09
C -0.87 0.85 -0.49
C 0.40 0.49 0.30
H 1.99 0.83 -1.17
H 2.03 -0.79 -0.48
SMILES: NC[C@H]1CC(=O)N(Br)C1